**Conformers, computed (isolated molecules, atoms numbered as in the SMILES, hydrogens last, machine-learned potential, ±0.1 kcal/mol)**

O=C(O)[C@H]1C=C[C@H](S)C=C1:

conformer: shape, ΔE (kcal/mol)
1: O1-C2-O3-H11 -1°; O1-C2-C4-C5 -2°; C6-C7-S8-H16 -63°, 0.00
2: O1-C2-O3-H11 -1°; O1-C2-C4-C5 -3°; C6-C7-S8-H16 162°, 1.46
3: O1-C2-O3-H11 180°; O1-C2-C4-C5 117°; C6-C7-S8-H16 -63°, 3.30
4: O1-C2-O3-H11 -180°; O1-C2-C4-C5 124°; C6-C7-S8-H16 162°, 4.90
5: O1-C2-O3-H11 178°; O1-C2-C4-C5 -11°; C6-C7-S8-H16 -63°, 5.68

O=C(O)[C@H]1C=C[C@@H](c2ccco2)C=C1:

1: O1-C2-O3-H15 -180°; O1-C2-C4-C5 118°; C6-C7-C8-C9 -118°, 0.00
2: O1-C2-O3-H15 1°; O1-C2-C4-C5 -110°; C6-C7-C8-C9 94°, 0.27
3: O1-C2-O3-H15 1°; O1-C2-C4-C5 -129°; C6-C7-C8-C9 -118°, 0.88
4: O1-C2-O3-H15 179°; O1-C2-C4-C5 97°; C6-C7-C8-C9 22°, 1.97
5: O1-C2-O3-H15 179°; O1-C2-C4-C5 -17°; C6-C7-C8-C9 33°, 5.67

O=C(O)[C@H]1C=C[C@H](c2ccco2)C=C1:

1: O1-C2-O3-H15 1°; O1-C2-C4-C5 -121°; C6-C7-C8-C9 -107°, 0.00
2: O1-C2-O3-H15 -1°; O1-C2-C4-C5 -6°; C6-C7-C8-C9 118°, 0.23
3: O1-C2-O3-H15 180°; O1-C2-C4-C5 118°; C6-C7-C8-C9 118°, 3.30
4: O1-C2-O3-H15 179°; O1-C2-C4-C5 -8°; C6-C7-C8-C9 -16°, 5.52
5: O1-C2-O3-H15 179°; O1-C2-C4-C5 -10°; C6-C7-C8-C9 115°, 5.69